# Conformers of CC(C)(C)CNC(=O)c1cccc(C#N)c1, calculated (isolated molecules, atoms numbered as in the SMILES, hydrogens last, ±0.1 kcal/mol)

{"conformer": "1", "shape": "C1-C2-C5-N6 179°; C2-C5-N6-C7 -103°; C5-N6-C7-O8 0°; N6-C7-C9-C10 156°", "relative_energy_kcal_per_mol": 0.00}
{"conformer": "2", "shape": "C1-C2-C5-N6 -180°; C2-C5-N6-C7 103°; C5-N6-C7-O8 0°; N6-C7-C9-C10 25°", "relative_energy_kcal_per_mol": 0.41}
{"conformer": "3", "shape": "C1-C2-C5-N6 61°; C2-C5-N6-C7 100°; C5-N6-C7-O8 2°; N6-C7-C9-C10 -25°", "relative_energy_kcal_per_mol": 0.44}